**Tautomeric equilibria, calculated (isolated molecules, 298.15 K, ±0.5 kcal/mol)**

tautomer A	tautomer B	ΔH (A to B) (kcal/mol)	ΔG (A to B) (kcal/mol)
N=C(O)c1cccc(C(=O)NC=[N+]([O-])O)c1	NC(=O)c1cccc(C(=O)NC[N+](=O)[O-])c1	-23.0	-22.9
N=C(O)c1cccc(C(=O)NC[N+](=O)[O-])c1	NC(=O)c1cccc(C(=O)NC[N+](=O)[O-])c1	-11.6	-11.9
N=C(O)c1cccc(C(O)=NC=[N+]([O-])O)c1	NC(=O)c1cccc(C(=O)NC[N+](=O)[O-])c1	-27.3	-28.3
NC(=O)c1cccc(C(=O)NC=[N+]([O-])O)c1	NC(=O)c1cccc(C(=O)NC[N+](=O)[O-])c1	-9.6	-9.3
SC1=NC2=CCCCC2=NN1	Sc1nnc2c(n1)CCCC2	-6.9	-6.5
S=c1nc2c(n[nH]1)CCCC2	Sc1nnc2c(n1)CCCC2	-0.8	-1.0
SC1=NN=C2CCCC=C2N1	Sc1nnc2c(n1)CCCC2	-13.1	-12.5
S=C1NN=C2CCCC=C2N1	Sc1nnc2c(n1)CCCC2	3.9	3.8
O=[N+]([O-])OC=CC=C(O)O	O=C(O)CC=CO[N+](=O)[O-]	-20.8	-20.4
OC(O)=C1C=c2cccc(F)c2=N1	O=C(O)c1cc2cccc(F)c2[nH]1	-32.1	-32.5
O=C(O)C1C=c2cccc(F)c2=N1	O=C(O)c1cc2cccc(F)c2[nH]1	-34.0	-33.8
O=P(O)(O)OC(O)=CCF	O=C(CCF)OP(=O)(O)O	-22.0	-21.7
CC(C)(C)C1C=C(O)N(CN)C1	CC(C)(C)C1CC(=O)N(CN)C1	-24.5	-25.7
O=C(CO)C1CCCNCS1	O=CC(O)C1CCCNCS1	3.6	3.9
OCC(O)=C1CCCNCS1	O=CC(O)C1CCCNCS1	-6.1	-5.4
OC=C(O)C1CCCNCS1	O=CC(O)C1CCCNCS1	-4.3	-5.2
C=C(O)OC1CCCC(C#N)C1	CC(=O)OC1CCCC(C#N)C1	-28.3	-29.0
CCC=C(O)c1cccc(-c2ccccc2)c1	CCCC(=O)c1cccc(-c2ccccc2)c1	-11.3	-11.4
COC(O)=C(C)CC=O	COC(=O)C(C)CC=O	-25.2	-25.3
COC(O)=C(C)C=CO	COC(=O)C(C)CC=O	-31.2	-31.2
COC(=O)C(C)C=CO	COC(=O)C(C)CC=O	-7.0	-7.8
COCc1cc[nH]c(=O)c1	COCc1ccnc(O)c1	-0.2	0.0